# Computed isomers (gas phase, 298.15 K, from a machine-learned potential, ±0.01 eV)

## C10H15NO

| isomer | enthalpy above the lowest of these (eV) |
| --- | --- |
| CC#CC/C(=N\CC1CC1)OC | 0.000 |
| CC#CC/C(=N/CC1CC1)OC | 0.183 |

## C10H12O4

| isomer | enthalpy above the lowest of these (eV) |
| --- | --- |
| CC(=O)O/C=C/C=C/C=C\CC(=O)O | 0.000 |
| CC(=O)O/C=C/C=C\C=C\CC(=O)O | 0.013 |
| CC(=O)O/C=C/C=C/C=C/CC(=O)O | 0.032 |
| CC(=O)O/C=C/C=C\C=C/CC(=O)O | 0.058 |

## C7H13N

| isomer | enthalpy above the lowest of these (eV) |
| --- | --- |
| C=C/C=C/CN(C)C | 0.000 |
| C=C/C=C\CN(C)C | 0.065 |

## C9H16N2OS

| isomer | enthalpy above the lowest of these (eV) |
| --- | --- |
| C=C[C@@H](S/C=C\NC(C)=O)N(C)C | 0.000 |
| C=C[C@@H](S/C=C/NC(C)=O)N(C)C | 0.203 |